One bond to hydrogen stretched or pressed: calculated positions (Å) and forces (eV/Å, ±0.009); atoms in the order of the SMILES, hydrogens last

molecule,bond,relaxed length (Å),length (Å),"force on H, away from its neighbour (eV/Å)",energy above the relaxed shape (eV)
C=C/C=C(\C(=O)C1CC1)[N+](=O)[O-],C3–H16,1.08,0.96,6.63,0.38
CP(C)CCc1ccccc1,C1–H13,1.09,1.00,3.65,0.15

C=C/C=C(\C(=O)C1CC1)[N+](=O)[O-]

C1: at (0.40, -2.83, -2.62); force (-0.02, -0.01, 0.00)
C2: at (0.46, -1.79, -1.77); force (0.09, 0.05, 0.06)
C3: at (-0.70, -0.94, -1.57); force (5.28, 1.50, 3.27)
C4: at (-0.77, 0.11, -0.75); force (0.12, 0.03, 0.05)
C5: at (0.33, 0.60, 0.15); force (0.00, 0.01, -0.01)
O6: at (1.48, 0.58, -0.26); force (-0.02, -0.01, 0.01)
C7: at (-0.01, 0.99, 1.53); force (0.05, 0.01, 0.03)
C8: at (0.85, 2.05, 2.17); force (0.01, -0.03, -0.04)
C9: at (1.02, 0.64, 2.59); force (-0.03, 0.01, 0.01)
N10: at (-2.02, 0.87, -0.72); force (0.01, -0.02, 0.00)
O11: at (-3.05, 0.34, -1.13); force (0.04, -0.03, -0.01)
O12: at (-1.95, 2.01, -0.29); force (0.00, 0.02, 0.00)
H13: at (1.26, -3.46, -2.77); force (-0.01, 0.01, 0.00)
H14: at (-0.50, -3.05, -3.17); force (0.00, 0.00, 0.00)
H15: at (1.36, -1.55, -1.23); force (0.00, -0.01, -0.01)
H16: at (-1.50, -1.16, -2.05); force (-5.49, -1.54, -3.38)
H17: at (-1.05, 0.96, 1.82); force (-0.01, 0.00, 0.00)
H18: at (0.35, 2.74, 2.83); force (-0.02, 0.02, 0.03)
H19: at (1.61, 2.47, 1.53); force (-0.01, 0.00, 0.01)
H20: at (0.64, 0.33, 3.55); force (0.01, 0.01, -0.02)
H21: at (1.90, 0.12, 2.23); force (0.00, 0.00, 0.00)

CP(C)CCc1ccccc1

C1: at (2.99, -1.17, 1.60); force (0.36, 2.91, 1.84)
P2: at (1.63, 0.01, 1.23); force (0.00, 0.08, 0.02)
C3: at (0.21, -1.11, 1.57); force (0.03, -0.03, 0.02)
C4: at (1.73, -0.07, -0.62); force (-0.01, -0.02, 0.01)
C5: at (0.90, 0.99, -1.35); force (0.01, 0.00, 0.02)
C6: at (-0.57, 0.88, -1.04); force (-0.02, -0.03, -0.03)
C7: at (-1.18, 1.75, -0.14); force (0.00, 0.03, 0.02)
C8: at (-2.52, 1.60, 0.20); force (-0.01, 0.02, 0.02)
C9: at (-3.27, 0.57, -0.36); force (0.00, -0.03, -0.01)
C10: at (-2.68, -0.30, -1.27); force (0.02, 0.01, 0.00)
C11: at (-1.34, -0.14, -1.61); force (0.00, 0.02, 0.01)
H12: at (3.95, -0.71, 1.37); force (0.01, 0.06, 0.04)
H13: at (2.90, -2.02, 1.08); force (-0.37, -3.08, -1.92)
H14: at (2.98, -1.40, 2.67); force (0.01, 0.07, 0.03)
H15: at (-0.73, -0.63, 1.30); force (-0.02, 0.01, -0.01)
H16: at (0.19, -1.33, 2.64); force (0.00, 0.00, -0.02)
H17: at (0.30, -2.05, 1.01); force (-0.01, 0.00, 0.00)
H18: at (1.45, -1.08, -0.95); force (0.00, 0.01, -0.01)
H19: at (2.78, 0.07, -0.87); force (0.01, 0.00, -0.01)
H20: at (1.26, 1.98, -1.06); force (0.00, 0.00, 0.00)
H21: at (1.06, 0.88, -2.42); force (0.00, 0.00, -0.01)
H22: at (-0.60, 2.54, 0.31); force (-0.01, -0.01, -0.01)
H23: at (-2.98, 2.28, 0.90); force (0.01, -0.01, -0.01)
H24: at (-4.31, 0.45, -0.10); force (0.00, 0.00, 0.00)
H25: at (-3.25, -1.10, -1.72); force (0.00, 0.00, 0.00)
H26: at (-0.88, -0.82, -2.31); force (0.00, -0.01, 0.00)